Bond dissociation enthalpy by substituent (calculated, isolated molecules, 298.15 K, from a machine-learned potential, ±0.03 eV):

substituent: molecule; product; bond dissociation enthalpy (eV)
- trifluoromethyl: CC(=O)OCC(C)OC(=O)CC(F)(F)F; C[CH]COC(C)=O + [O]C(=O)CC(F)(F)F; 4.075
- tert-butyl: CC(=O)OCC(C)OC(=O)CC(C)(C)C; C[CH]COC(C)=O + CC(C)(C)CC([O])=O; 3.970
- mercapto: CC(=O)OCC(C)OC(=O)CS; C[CH]COC(C)=O + [O]C(=O)CS; 3.984
- phenoxy: CC(=O)OCC(C)OC(=O)COc1ccccc1; C[CH]COC(C)=O + [O]C(=O)COc1ccccc1; 4.079
- H: CC(=O)OCC(C)OC(C)=O; C[CH]COC(C)=O + CC([O])=O; 3.947
- phenyl: CC(=O)OCC(C)OC(=O)Cc1ccccc1; C[CH]COC(C)=O + [O]C(=O)Cc1ccccc1; 3.982